Conformers (calculated, gas phase, atoms numbered as in the SMILES, hydrogens last, from a machine-learned potential, ±0.1 kcal/mol)

C=C[C@@H](O/C=C/c1ccc(N)cc1)B(O)O

conformer,shape,ΔE (kcal/mol)
1,C1-C2-C3-O4 143°; C2-C3-O4-C5 -73°; C3-O4-C5-C6 0°; C5-C6-C7-C8 -17°; C9-C10-N11-H25 -27°,0.00
2,C1-C2-C3-O4 146°; C2-C3-O4-C5 -72°; C3-O4-C5-C6 1°; C5-C6-C7-C8 -13°; C9-C10-N11-H25 -27°,0.75
3,C1-C2-C3-O4 138°; C2-C3-O4-C5 -171°; C3-O4-C5-C6 1°; C5-C6-C7-C8 -156°; C9-C10-N11-H25 156°,0.92

C=C[C@@H](O/C=C/c1ccc(N)cc1)C(C)(C)C

conformer,shape,ΔE (kcal/mol)
1,C1-C2-C3-O4 138°; C2-C3-O4-C5 -78°; C3-O4-C5-C6 3°; C5-C6-C7-C8 28°; C9-C10-N11-H26 -156°,0.00
2,C1-C2-C3-O4 -11°; C2-C3-O4-C5 -80°; C3-O4-C5-C6 5°; C5-C6-C7-C8 156°; C9-C10-N11-H26 27°,0.29
3,C1-C2-C3-O4 124°; C2-C3-O4-C5 -70°; C3-O4-C5-C6 164°; C5-C6-C7-C8 161°; C9-C10-N11-H26 155°,0.39
4,C1-C2-C3-O4 124°; C2-C3-O4-C5 -70°; C3-O4-C5-C6 -177°; C5-C6-C7-C8 4°; C9-C10-N11-H26 -157°,0.44

C=C[C@@H](O/C=C\c1ccc(N)cc1)C(C)(C)C

conformer,shape,ΔE (kcal/mol)
1,C1-C2-C3-O4 -11°; C2-C3-O4-C5 -77°; C3-O4-C5-C6 165°; C5-C6-C7-C8 -177°; C9-C10-N11-H26 -27°,0.00
2,C1-C2-C3-O4 -9°; C2-C3-O4-C5 -79°; C3-O4-C5-C6 165°; C5-C6-C7-C8 1°; C9-C10-N11-H26 -27°,0.01
3,C1-C2-C3-O4 126°; C2-C3-O4-C5 -72°; C3-O4-C5-C6 179°; C5-C6-C7-C8 0°; C9-C10-N11-H26 -156°,0.22
4,C1-C2-C3-O4 127°; C2-C3-O4-C5 -69°; C3-O4-C5-C6 177°; C5-C6-C7-C8 -177°; C9-C10-N11-H26 -156°,0.22

C=C[C@@H](O/C=C/c1ccc(N)cc1)C(F)(F)F

conformer,shape,ΔE (kcal/mol)
1,C1-C2-C3-O4 125°; C2-C3-O4-C5 -71°; C3-O4-C5-C6 166°; C5-C6-C7-C8 164°; C9-C10-N11-H26 156°,0.00
2,C1-C2-C3-O4 5°; C2-C3-O4-C5 -149°; C3-O4-C5-C6 -173°; C5-C6-C7-C8 -21°; C9-C10-N11-H26 -27°,0.00
3,C1-C2-C3-O4 5°; C2-C3-O4-C5 -140°; C3-O4-C5-C6 -14°; C5-C6-C7-C8 151°; C9-C10-N11-H26 27°,0.32
4,C1-C2-C3-O4 131°; C2-C3-O4-C5 -151°; C3-O4-C5-C6 177°; C5-C6-C7-C8 157°; C9-C10-N11-H26 -156°,0.43
5,C1-C2-C3-O4 15°; C2-C3-O4-C5 63°; C3-O4-C5-C6 171°; C5-C6-C7-C8 7°; C9-C10-N11-H26 -28°,1.41